**Computed bonds broken and formed (gas phase, 298.15 K, bond dissociation enthalpies in kJ/mol, ±2 kJ/mol)**

C=CCC(=S)COC(F)(F)F + C → C=CCC(=S)CC + OC(F)(F)F; broken C-O in C=CCC(=S)COC(F)(F)F 329.0, C-H in C 438.0; formed C-C in C=CCC(=S)CC 300.1, O-H in OC(F)(F)F 500.1; ΔH 767.0 - 800.2 = -33.2 kJ/mol